# Computed tautomeric equilibria (gas phase, 298.15 K, ±0.9 kcal/mol)

tautomer A,tautomer B,ΔH (A to B) (kcal/mol),ΔG (A to B) (kcal/mol)
CC(c1nnc(OCCC=O)[nH]1)=c1ncnc2c1=NNC=N2,CC(c1nc(OCCC=O)n[nH]1)c1ncnc2ncnnc12,-9.5,-9.3
CC(=C1NC=Nc2ncnnc21)c1nnc(OCC=CO)[nH]1,CC(c1nc(OCCC=O)n[nH]1)c1ncnc2ncnnc12,-2.6,-3.5
CC(c1nc(OCC=CO)n[nH]1)=c1ncnc2c1=NN=CN2,CC(c1nc(OCCC=O)n[nH]1)c1ncnc2ncnnc12,-12.8,-12.9
CC(c1nc(OCCC=O)n[nH]1)=c1ncnc2c1=NN=CN2,CC(c1nc(OCCC=O)n[nH]1)c1ncnc2ncnnc12,-6.4,-6.1
C=C(C1=NC(=C(O)O)C=CN1)c1snc2c1CC(CC=O)CC2,CC(c1nccc(C(=O)O)n1)c1snc2c1CC(CC=O)CC2,-39.5,-38.5
C=C(C1=NC=CC(C(=O)O)N1)c1snc2c1CC(CC=O)CC2,CC(c1nccc(C(=O)O)n1)c1snc2c1CC(CC=O)CC2,-27.3,-26.7
CC(=C1N=C(C(=O)O)C=CN1)c1snc2c1CC(CC=O)CC2,CC(c1nccc(C(=O)O)n1)c1snc2c1CC(CC=O)CC2,-14.8,-14.2
C=C(C1=NC=CC(C(=O)O)N1)c1snc2c1CC(C=CO)CC2,CC(c1nccc(C(=O)O)n1)c1snc2c1CC(CC=O)CC2,-34.5,-34.9
CC(=C1NC=CC(CN)=C1CNC#N)C(F)Br,CC(c1nccc(CN)c1CNC#N)C(F)Br,-23.2,-23.0